**Geometry and vibrations, computed (gas phase, Å, at the energy minimum)**

**CC(=O)C(=O)CC#N, C5H5NO2**

Harmonic vibrations (cm^-1): 47, 61, 122, 123, 228, 326, 330, 354, 419, 526, 598, 601, 815, 900, 904, 990, 1042, 1074, 1212, 1266, 1370, 1407, 1437, 1466, 1472, 1770, 1786, 2311, 3057, 3074, 3114, 3129, 3177
Zero-point energy: 2.511 eV
Entropy at 298.15 K (vibrations below 60 cm^-1 counted as 60): 386.0 J/(mol K)
Rotational constants (GHz): 5.224, 1.187, 0.979

13
C5H5NO2
C -0.028 -1.030 0.382
H -1.084 -2.730 1.077
C -0.154 0.410 -0.137
C -1.305 -1.733 0.712
H -1.936 -1.780 -0.175
C 0.991 2.440 -0.962
H -1.858 -1.162 1.456
N 0.868 3.518 -1.357
C 1.168 1.082 -0.464
H 1.792 1.085 0.430
O -1.231 0.932 -0.259
H 1.701 0.475 -1.196
O 1.077 -1.509 0.492

**CC(=O)C(=O)CF, C4H5FO2**

Harmonic vibrations (cm^-1): 56, 106, 119, 181, 298, 337, 345, 520, 597, 598, 818, 924, 951, 1063, 1065, 1152, 1264, 1289, 1402, 1427, 1466, 1472, 1475, 1765, 1793, 3056, 3064, 3114, 3127, 3176
Zero-point energy: 2.357 eV
Entropy at 298.15 K (vibrations below 60 cm^-1 counted as 60): 363.5 J/(mol K)
Rotational constants (GHz): 5.280, 1.774, 1.350

12
C4H5FO2
H 1.588 1.507 0.969
C -1.144 -1.568 0.005
O 1.207 -1.196 0.318
C -0.088 0.768 -0.109
O -1.208 1.169 -0.339
F -0.851 -2.889 0.201
H -1.600 -1.434 -0.976
C 1.127 1.633 -0.009
H -1.858 -1.234 0.758
C 0.115 -0.737 0.098
H 0.849 2.669 -0.172
H 1.865 1.313 -0.743